Conformers of CC(C)(C)c1nc(Cc2ccccc2)cs1, computed (gas phase, atoms numbered as in the SMILES, hydrogens last, ±0.1 kcal/mol)

conformer: shape | energy above the lowest (kcal/mol)
1: C1-C2-C5-N6 -60°; N6-C7-C8-C9 70°; C7-C8-C9-C10 -76° | 0.00
2: C1-C2-C5-N6 71°; N6-C7-C8-C9 75°; C7-C8-C9-C10 112° | 0.06
3: C1-C2-C5-N6 -35°; N6-C7-C8-C9 70°; C7-C8-C9-C10 101° | 0.18
4: C1-C2-C5-N6 -103°; N6-C7-C8-C9 -71°; C7-C8-C9-C10 95° | 0.56